## Electron affinities of radicals, calculated (isolated molecules, 298.15 K, ±0.5 kcal/mol)

radical: anion; electron affinity (kcal/mol)
[CH2]C(=O)OC1CCCC(SC)O1: [CH2-]C(=O)OC1CCCC(SC)O1; 47.2
C=C[C]1CC(C(F)(F)F)OC1=O: C=C[C-]1CC(C(F)(F)F)OC1=O; 51.7
[NH]C(=O)N1CCC([N+](=O)[O-])C1: [NH-]C(=O)N1CCC([N+](=O)[O-])C1; 70.8
C[Si](C)(C)N([CH]C(=O)O)C(=O)O: C[Si](C)(C)N([CH-]C(=O)O)C(=O)O; 55.1
C[Si](C)(C)N(CC(=O)O)C([O])=O: C[Si](C)(C)N(CC(=O)O)C(=O)[O-]; 100.9
C[C](C#N)c1ccc(N)cc1: C[C-](C#N)c1ccc(N)cc1; 35.3
CC(C#N)c1ccc([NH])cc1: CC(C#N)c1ccc([NH-])cc1; 45.3
[CH2]S(=O)(=O)CNS(=O)(=O)c1cccc(Cl)c1: [CH2-]S(=O)(=O)CNS(=O)(=O)c1cccc(Cl)c1; 67.6
CS(=O)(=O)[CH]NS(=O)(=O)c1cccc(Cl)c1: CS(=O)(=O)[CH-]NS(=O)(=O)c1cccc(Cl)c1; 57.9
CS(=O)(=O)C[N]S(=O)(=O)c1cccc(Cl)c1: CS(=O)(=O)C[N-]S(=O)(=O)c1cccc(Cl)c1; 94.5
C=C(C)[CH]C(=O)CF: C=C(C)[CH-]C(=O)CF; 47.8
C=C(C)CC(=O)[CH]F: C=C(C)CC(=O)[CH-]F; 42.4
[CH2]C(=O)Oc1nc2ccc(C=C)cc2[nH]1: C=Cc1ccc2nc(OC([CH2-])=O)[nH]c2c1; 66.5
C=Cc1ccc2c(c1)[N]C(OC(C)=O)=N2: C=Cc1ccc2nc(OC(C)=O)[n-]c2c1; 79.9
C1=CNC=C[N]1: C1=CNC=C[N-]1; 10.0
[O]C(=O)Cc1nccc(C(F)F)n1: O=C([O-])Cc1nccc(C(F)F)n1; 87.1
O=C(O)[CH]c1nccc(C(F)F)n1: O=C(O)[CH-]c1nccc(C(F)F)n1; 70.3